Distorted molecules, calculated positions (Å) and forces (eV/Å, ±0.009). Atoms in the order of the SMILES, hydrogens last

CN[C@@H](NC(C)=O)C(=O)O:

Energy above the relaxed shape: 8.336 eV

Positions:
C1 -1.594 0.549 -1.263
N2 -0.399 -0.393 -1.573
C3 0.128 -0.873 -0.520
N4 0.301 -0.193 0.782
C5 0.977 0.922 0.667
C6 1.597 1.628 1.948
O7 1.877 1.261 -0.604
C8 -0.604 -1.987 -0.129
O9 -0.735 -2.543 1.080
O10 -0.952 -2.958 -1.070
H11 -2.013 0.931 -2.114
H12 -2.400 -0.089 -0.816
H13 -1.538 1.323 -0.519
H14 0.170 0.193 -1.994
H15 1.269 -1.186 -0.840
H16 -0.044 -0.418 1.572
H17 1.190 2.824 1.718
H18 2.514 1.948 2.058
H19 1.230 0.945 2.888
H20 -1.029 -2.216 -1.900

Forces:
C1 -0.709 -3.490 2.022
N2 -7.796 4.177 -3.273
C3 6.615 -2.786 5.438
N4 3.362 4.943 -8.439
C5 8.942 2.333 -2.921
C6 -8.843 -0.110 -0.736
O7 -5.343 -1.838 5.363
C8 -2.486 -12.247 6.463
O9 0.792 4.333 -4.662
O10 -0.123 6.050 -2.784
H11 -0.551 0.880 -2.400
H12 0.560 0.160 -0.460
H13 1.277 0.417 0.194
H14 3.860 3.163 -2.878
H15 -2.505 0.361 1.022
H16 -3.355 -2.719 6.676
H17 0.020 -3.133 1.593
H18 5.363 0.105 -0.444
H19 0.597 2.492 -1.844
H20 0.325 -3.091 2.073

Bond to hydrogen, length, relaxed length, force on H away from its neighbour:
C1–H11 1.023 1.087 2.552
C1–H12 1.121 1.090 -0.677
C1–H13 1.075 1.092 0.501
N2–H14 0.919 1.010 5.726
C3–H15 1.226 1.093 -2.691
N4–H16 0.891 1.007 7.906
C6–H17 1.284 1.089 -3.210
C6–H18 0.977 1.086 5.016
C6–H19 1.219 1.087 -2.999
O10–H20 1.116 0.977 -3.619

Cc1ccc(C[C@@H](CC=O)[C@@H]2CO2)cc1:

Energy above the relaxed shape: 7.165 eV

Positions:
C1 -2.040 -0.217 4.226
C2 -1.387 -0.405 3.088
C3 -0.025 -0.415 3.021
C4 0.771 -0.635 1.770
C5 0.106 -0.846 0.625
C6 0.708 -1.162 -0.690
C7 0.584 0.127 -1.656
C8 1.325 1.183 -1.020
C9 0.741 2.519 -1.767
O10 -0.029 2.792 -2.643
C11 1.243 -0.270 -3.080
C12 0.644 -0.112 -4.138
O13 0.455 -1.301 -3.748
C14 -1.413 -0.929 0.768
C15 -2.151 -0.606 1.780
H16 -2.993 0.439 4.132
H17 -2.323 -1.178 4.767
H18 -1.416 0.324 5.082
H19 0.608 -0.391 3.800
H20 1.897 -0.673 1.706
H21 1.994 -1.380 -0.585
H22 0.294 -1.911 -1.184
H23 -0.541 0.159 -1.651
H24 1.142 1.469 -0.086
H25 2.317 1.241 -1.073
H26 1.388 3.332 -1.488
H27 2.280 -0.558 -2.932
H28 -0.257 0.541 -4.280
H29 1.302 0.224 -5.178
H30 -1.885 -1.019 -0.193
H31 -3.282 -0.610 1.901

Forces:
C1 -4.220 2.160 9.160
C2 2.784 -0.815 -8.003
C3 0.586 -0.820 -4.569
C4 -0.153 0.329 1.497
C5 -3.174 -1.324 0.576
C6 5.528 3.865 0.910
C7 0.179 -5.149 0.032
C8 -5.141 3.476 -4.823
C9 3.203 0.391 0.544
O10 -1.166 -1.550 -0.104
C11 4.585 -2.250 15.232
C12 -5.416 9.995 -17.757
O13 -0.020 -5.535 1.807
C14 3.403 0.330 -4.962
C15 -0.790 0.558 6.199
H16 1.371 -1.241 0.130
H17 -0.089 0.963 -0.797
H18 -1.057 -0.943 -1.846
H19 1.438 0.501 3.273
H20 -1.318 0.206 0.704
H21 -3.706 0.406 -0.089
H22 -1.779 -3.638 -1.828
H23 1.120 1.065 -0.770
H24 -1.406 0.332 4.288
H25 4.125 -0.197 -1.061
H26 0.440 1.047 0.833
H27 0.029 0.297 -0.384
H28 0.666 -0.419 0.619
H29 -1.332 -1.566 2.283
H30 -0.340 -0.490 -0.363
H31 1.649 0.013 -0.732

Bond to hydrogen, length, relaxed length, force on H away from its neighbour:
C1–H16 1.161 1.090 -1.837
C1–H17 1.139 1.090 -1.169
C1–H18 1.189 1.088 -2.312
C3–H19 1.004 1.082 3.458
C4–H20 1.128 1.082 -1.362
C6–H21 1.309 1.094 -3.717
C6–H22 0.988 1.091 4.417
C7–H23 1.125 1.091 -1.093
C8–H24 0.994 1.095 4.384
C8–H25 0.995 1.095 4.157
C9–H26 1.076 1.105 1.272
C11–H27 1.086 1.088 -0.103
C12–H28 1.122 1.082 -0.857
C12–H29 1.276 1.083 -2.961
C14–H30 1.074 1.082 0.515
C15–H31 1.137 1.082 -1.718